## Conformers, calculated (isolated molecules, atoms numbered as in the SMILES, hydrogens last, machine-learned potential, ±0.4 kJ/mol)

### COC(=O)C/C(=N/O)c1ccccc1

conformer	shape	energy above the lowest (kJ/mol)
1	C1-O2-C3-O4 -1°; O2-C3-C5-C6 -47°; C3-C5-C6-N7 129°; C6-N7-O8-H20 -177°; C5-C6-C9-C10 -37°	0.0
2	C1-O2-C3-O4 1°; O2-C3-C5-C6 -161°; C3-C5-C6-N7 -116°; C6-N7-O8-H20 178°; C5-C6-C9-C10 -127°	0.7
3	C1-O2-C3-O4 1°; O2-C3-C5-C6 -162°; C3-C5-C6-N7 -113°; C6-N7-O8-H20 178°; C5-C6-C9-C10 54°	0.8
4	C1-O2-C3-O4 1°; O2-C3-C5-C6 -179°; C3-C5-C6-N7 -98°; C6-N7-O8-H20 -177°; C5-C6-C9-C10 123°	3.3

### COC(=O)C/C(=N\O)c1ccccc1

conformer	shape	energy above the lowest (kJ/mol)
1	C1-O2-C3-O4 -2°; O2-C3-C5-C6 -47°; C3-C5-C6-N7 128°; C6-N7-O8-H20 -180°; C5-C6-C9-C10 -19°	0.0
2	C1-O2-C3-O4 -1°; O2-C3-C5-C6 -46°; C3-C5-C6-N7 118°; C6-N7-O8-H20 180°; C5-C6-C9-C10 -8°	0.1
3	C1-O2-C3-O4 0°; O2-C3-C5-C6 -150°; C3-C5-C6-N7 77°; C6-N7-O8-H20 -178°; C5-C6-C9-C10 31°	0.2
4	C1-O2-C3-O4 -1°; O2-C3-C5-C6 -33°; C3-C5-C6-N7 -72°; C6-N7-O8-H20 179°; C5-C6-C9-C10 151°	1.2